Computed proton affinities (isolated molecules, 298.15 K, ±0.7 kcal/mol):

CC(=O)c1cccc(CCNO)c1C(C)(C)C

| ion formed | atom | proton affinity (kcal/mol) |
| --- | --- | --- |
| CC(=O)c1cccc(CC[NH2+]O)c1C(C)(C)C | N | 224.9 |
| CC(=[OH+])c1cccc(CCNO)c1C(C)(C)C | O | 210.3 |

CC(=O)c1cccc(NC(=O)Nc2cnn(C=CF)c2)c1

| ion formed | atom | proton affinity (kcal/mol) |
| --- | --- | --- |
| CC(=O)c1cccc(NC(=O)Nc2c[nH+]n(C=CF)c2)c1 | N | 222.9 |
| CC(=O)c1cccc(NC(=[OH+])Nc2cnn(C=CF)c2)c1 | O | 219.6 |
| CC(=[OH+])c1cccc(NC(=O)Nc2cnn(C=CF)c2)c1 | O | 212.5 |

CC(=O)c1cccc2c(Br)cnnc12

| ion formed | atom | proton affinity (kcal/mol) |
| --- | --- | --- |
| CC(=O)c1cccc2c(Br)cn[nH+]c12 | N | 230.1 |
| CC(=O)c1cccc2c(Br)c[nH+]nc12 | N | 218.2 |

CC(=O)c1cccc2cc(Br)c(OC(=CO)C(C)(C)C)cc12

| ion formed | atom | proton affinity (kcal/mol) |
| --- | --- | --- |
| CC(=[OH+])c1cccc2cc(Br)c(OC(=CO)C(C)(C)C)cc12 | O | 210.1 |
| CC(=O)c1cccc2cc(Br)c([OH+]C(=CO)C(C)(C)C)cc12 | O | 196.6 |

CC(=O)c1cccc2nc3c(cc12)C(C#N)CCC3

| ion formed | atom | proton affinity (kcal/mol) |
| --- | --- | --- |
| CC(=O)c1cccc2[nH+]c3c(cc12)C(C#N)CCC3 | N | 227.4 |
| CC(=[OH+])c1cccc2nc3c(cc12)C(C#N)CCC3 | O | 206.9 |
| CC(=O)c1cccc2nc3c(cc12)C(C#[NH+])CCC3 | N | 197.3 |

CC(=O)c1cccnc1C(=O)Nc1ccc(C=O)cc1

| ion formed | atom | proton affinity (kcal/mol) |
| --- | --- | --- |
| CC(=O)c1cccnc1C(=[OH+])Nc1ccc(C=O)cc1 | O | 221.7 |
| CC(=O)c1ccc[nH+]c1C(=O)Nc1ccc(C=O)cc1 | N | 218.9 |
| CC(=O)c1cccnc1C(=O)Nc1ccc(C=[OH+])cc1 | O | 212.0 |